Reaction enthalpies from bond strengths (computed, gas phase, 298.15 K, bond dissociation enthalpies in kJ/mol, ±3 kJ/mol)

NC(=O)c1cccc2cccc(F)c12 + Cl -> Fc1cccc2cccc(Cl)c12 + NC=O; broken C-C in NC(=O)c1cccc2cccc(F)c12 403.3, Cl-H in Cl 431.1; formed C-Cl in Fc1cccc2cccc(Cl)c12 389.6, C-H in NC=O 392.6; ΔH 834.4 - 782.2 = 52.2 kJ/mol